Bonds broken and formed (computed, isolated molecules, 298.15 K, bond dissociation enthalpies in kcal/mol, ±0.6 kcal/mol)

NN1CCC(C(F)(F)F)C1 + methane, C -> CC(F)(F)F + NN1CCCC1
Broken: C-C in NN1CCC(C(F)(F)F)C1 99.3, C-H in methane, C 104.7
Formed: C-C in CC(F)(F)F 102.9, C-H in NN1CCCC1 97.6
ΔH = 204.0 - 200.5 = 3.5 kcal/mol

CC(=O)OOC(=O)CC(C)(C)C + methane, C -> methyl acetate, COC(C)=O + CC(C)(C)CC(=O)O
Broken: O-O in CC(=O)OOC(=O)CC(C)(C)C 35.5, C-H in methane, C 104.7
Formed: O-C in methyl acetate, COC(C)=O 87.2, O-H in CC(C)(C)CC(=O)O 108.7
ΔH = 140.2 - 195.9 = -55.7 kcal/mol

CSc1cccc2cc(-c3ccccc3)[nH]c12 + hydrogen chloride, Cl -> chloromethane, CCl + Sc1cccc2cc(-c3ccccc3)[nH]c12
Broken: C-S in CSc1cccc2cc(-c3ccccc3)[nH]c12 63.0, Cl-H in hydrogen chloride, Cl 103.0
Formed: C-Cl in chloromethane, CCl 83.6, S-H in Sc1cccc2cc(-c3ccccc3)[nH]c12 76.2
ΔH = 166.0 - 159.8 = 6.2 kcal/mol